# Computed conformers of CO[C@@H]1CCC[C@H](NS(=O)(=O)c2nnno2)C1 (isolated molecules, atoms numbered as in the SMILES, hydrogens last, machine-learned potential, ±0.4 kJ/mol)

conformer  shape                                                                                                                                      energy above the lowest (kJ/mol)
1          C1-O2-C3-C4 -66°; C6-C7-N8-S9 105°; C7-N8-S9-O10 -174°; N8-S9-C12-N13 -3°; O2 on C3 axial; N8 on C7 axial; hydrogen bond N8-H···O2 1.97 Å  0.00
2          C1-O2-C3-C4 -155°; C6-C7-N8-S9 130°; C7-N8-S9-O10 179°; N8-S9-C12-N13 81°; O2 on C3 axial; N8 on C7 axial; hydrogen bond N8-H···O2 2.00 Å  7.73
3          C1-O2-C3-C4 -162°; C6-C7-N8-S9 101°; C7-N8-S9-O10 -38°; N8-S9-C12-N13 1°; O2 on C3 equatorial; N8 on C7 equatorial                         14.01